Computed enthalpies of isomers (isolated molecules, 298.15 K):

**C6H10N2O (±0.8 kJ/mol)**

isomer,relative enthalpy (kJ/mol)
CO[C@H]1C[C@@H](C#N)CN1,1.3
CO[C@H]1C[C@H](C#N)CN1,0.0

**C4H10N2OS (±0.8 kJ/mol)**

isomer,relative enthalpy (kJ/mol)
C/N=C(\CN)[S@](C)=O,0.0
C/N=C(/CN)[S@](C)=O,3.1

**C9H11N3O4 (±3 kJ/mol)**

isomer,relative enthalpy (kJ/mol)
CCc1ccncc1N(/C=N/O)OC(=O)O,156.5
CO[C@H](C(N)=O)[C@]1(O)C[C@@H](O)C1(C#N)C#N,0.0
COC(=O)c1c[nH]c(C[C@H]2C[C@H]2[N+](=O)[O-])n1,174.5
C=C(C(=O)COCC)c1c[nH]c([N+](=O)[O-])n1,250.9
C#CN(O)c1nc(NC(=O)CCC)oc1O,263.4

**C8H8O4 (±0.9 kJ/mol)**

isomer,relative enthalpy (kJ/mol)
O=C(O)CO/C=C\c1ccco1,0.5
O=C(O)CO/C=C/c1ccco1,0.0

**C12H20BrN3O2S (±1.2 kJ/mol)**

isomer,relative enthalpy (kJ/mol)
O=[N+]([O-])[C@H]1CCCCCC[C@H]1/N=N/[C@@H]1CSC[C@H]1Br,0.0
O=[N+]([O-])[C@H]1CCCCCC[C@H]1/N=N/[C@@H]1CSC[C@@H]1Br,4.4
O=[N+]([O-])[C@H]1CCCCCC[C@H]1/N=N/[C@H]1CSC[C@H]1Br,10.0

**C9H22N2 (±2 kJ/mol)**

isomer,relative enthalpy (kJ/mol)
CN(C)[C@H](CN)CC(C)(C)C,8.7
CC[C@H](CCN)CCN(C)C,20.2
CN(C)CCCCCN(C)C,68.1
CN(C)C[C@H](N)CC(C)(C)C,0.0

**C10H13NO2 (±1 kJ/mol)**

isomer,relative enthalpy (kJ/mol)
C=C[C@H](CN)O/C=C\c1ccco1,0.0
C=C[C@H](CN)O/C=C/c1ccco1,3.2

**C15H14O2S (±1.2 kJ/mol)**

isomer,relative enthalpy (kJ/mol)
O=C(/C=C(\O)c1cccs1)CCc1ccccc1,0.0
O=C(/C=C(/O)c1cccs1)CCc1ccccc1,57.6